Bond dissociation enthalpy by substituent, computed (gas phase, 298.15 K, ±2 kJ/mol)

| substituent | molecule | product | bond dissociation enthalpy (kJ/mol) |
| --- | --- | --- | --- |
| acetoxy | CC(=O)OCOCOCBr | CC(=O)O[CH]OCOCBr + [H] | 416.8 |
| chloromethyl | ClCCOCOCBr | ClC[CH]OCOCBr + [H] | 395.4 |
| 4-pyridyl | BrCOCOCc1ccncc1 | BrCOCO[CH]c1ccncc1 + [H] | 363.0 |
| acetamido | CC(=O)NCOCOCBr | CC(=O)N[CH]OCOCBr + [H] | 400.2 |
| nitro | O=[N+]([O-])COCOCBr | O=[N+]([O-])[CH]OCOCBr + [H] | 398.9 |

| substituent | molecule | product | bond dissociation enthalpy (kJ/mol) |
| --- | --- | --- | --- |
| 2-hydroxyethyl | O=CNC(=S)NCCO | O=CNC(=S)[N]CCO + [H] | 432.5 |
| 2-furyl | O=CNC(=S)Nc1ccco1 | O=CNC(=S)[N]c1ccco1 + [H] | 357.0 |
| H | NC(=S)NC=O | [NH]C(=S)NC=O + [H] | 413.7 |
| methylsulfonyl | CS(=O)(=O)NC(=S)NC=O | CS(=O)(=O)[N]C(=S)NC=O + [H] | 375.1 |
| formyl | O=CNC(=S)NC=O | O=C[N]C(=S)NC=O + [H] | 406.8 |

| substituent | molecule | product | bond dissociation enthalpy (kJ/mol) |
| --- | --- | --- | --- |
| trifluoromethyl | CN(CC(F)(F)F)C(=O)CC(=O)O | C[N]C(=O)CC(=O)O + [CH2]C(F)(F)F | 379.1 |
| amino | CN(CN)C(=O)CC(=O)O | C[N]C(=O)CC(=O)O + [CH2]N | 363.0 |
| tert-butyl | CN(CC(C)(C)C)C(=O)CC(=O)O | C[N]C(=O)CC(=O)O + [CH2]C(C)(C)C | 385.1 |
| methylsulfonyl | CN(CS(C)(=O)=O)C(=O)CC(=O)O | C[N]C(=O)CC(=O)O + [CH2]S(C)(=O)=O | 389.6 |
| dimethylamino | CN(C)CN(C)C(=O)CC(=O)O | [CH2]N(C)C + C[N]C(=O)CC(=O)O | 358.3 |